Reaction energies, calculated (gas phase, 298.15 K, ±3 kJ/mol):

| reaction | type | heat of reaction (kJ/mol) |
| --- | --- | --- |
| O=C1C=CC=CC1OCCl + Cl -> COC1C=CC=CC1=O + ClCl | reverse of the chlorination of a saturated carbon | 138 |
| COC1C=CCC(Br)C1=O -> COC1C=CC=CC1=O + Br | reverse of the addition of hydrogen bromide to the C=C bond | 42 |
| COc1ccc(C2C=CC=CC2=NO)cc1 + O -> COc1ccc(C2C=CC=CC2=O)cc1 + NO | reverse of the oxime formation | 51 |
| COc1ccc(C2C=CC=CC2=O)cc1Cl + Cl -> COc1ccc(C2C=CC=CC2=O)cc1 + ClCl | reverse of the chlorination of the aromatic ring | 116 |
| CS(=O)C1C=CCC(O)C1=O -> CS(=O)C1C=CC=CC1=O + O | reverse of the addition of water to the C=C bond | 25 |
| CS(=O)C1C(=O)C=CCC1Cl -> CS(=O)C1C=CC=CC1=O + Cl | reverse of the addition of hydrogen chloride to the C=C bond | 45 |
| C[Si](C)(C)C1C=CC=CC1O -> C[Si](C)(C)C1C=CC=CC1=O + [H][H] | reverse of the hydrogenation of the C=O bond | 22 |
| C[Si](C)(C)C1C(=O)C=CC(Br)C1Br -> C[Si](C)(C)C1C=CC=CC1=O + BrBr | reverse of the addition of bromine to the C=C bond | 74 |
| N#CC1C=CC=CC1O -> N#CC1C=CC=CC1=O + [H][H] | reverse of the hydrogenation of the C=O bond | 58 |
| N#CC1C=CC=CC1(O)C#N -> N#CC1C=CC=CC1=O + C#N | reverse of the addition of hydrogen cyanide to the carbonyl group | 27 |
| N#CCC1C(=O)C=CCC1Cl -> N#CCC1C=CC=CC1=O + Cl | reverse of the addition of hydrogen chloride to the C=C bond | 53 |
| N#CCC1C=CC=CC1O -> N#CCC1C=CC=CC1=O + [H][H] | reverse of the hydrogenation of the C=O bond | 46 |
| NC(=O)C1C=CCCC1=O -> NC(=O)C1C=CC=CC1=O + [H][H] | reverse of the hydrogenation of the C=C bond | 90 |
| COC1(O)C=CC=CC1C(N)=O -> NC(=O)C1C=CC=CC1=O + CO | reverse of the addition of methanol to the carbonyl group | 12 |
| NC1(Cl)C=CC=CC1=O + Cl -> NC1C=CC=CC1=O + ClCl | reverse of the chlorination of a saturated carbon | 139 |
| CN=C1C=CC=CC1N + O -> NC1C=CC=CC1=O + CN | reverse of the imine formation with methylamine | 2 |
| O=C(O)C1C=CC(Br)C(Br)C1=O -> O=C(O)C1C=CC=CC1=O + BrBr | reverse of the addition of bromine to the C=C bond | 73 |
| COC1(O)C=CC=CC1C(=O)O -> O=C(O)C1C=CC=CC1=O + CO | reverse of the addition of methanol to the carbonyl group | 21 |
| CCCCC1C=CC=CC1=O -> O=C1C=CC=CC1C1CCC1 + [H][H] | reverse of the opening of the four-membered ring with hydrogen | 142 |
| O=C1C=CCCC1C1CCC1 -> O=C1C=CC=CC1C1CCC1 + [H][H] | reverse of the hydrogenation of the C=C bond | 107 |
| O=C1C=CC(Br)CC1CCO -> O=C1C=CC=CC1CCO + Br | reverse of the addition of hydrogen bromide to the C=C bond | 51 |
| O=C1C=CCC(O)C1CCO -> O=C1C=CC=CC1CCO + O | reverse of the addition of water to the C=C bond | 31 |
| O=C1C(Br)CC=CC1CO -> O=C1C=CC=CC1CO + Br | reverse of the addition of hydrogen bromide to the C=C bond | 32 |
| O=C1C=CC(Cl)CC1CO -> O=C1C=CC=CC1CO + Cl | reverse of the addition of hydrogen chloride to the C=C bond | 44 |